**Computed reaction energies (gas phase, 298.15 K, ±0.6 kcal/mol)**

| reaction | ΔH (kcal/mol) | ΔG (kcal/mol) |
| --- | --- | --- |
| O=C(CCC(=O)C1CO1)c1ccncc1 + O[N+](=O)[O-] ⇌ O=C(CCC(=O)C1CO1)c1ccnc([N+](=O)[O-])c1 + O | -27.9 | -26.3 |
| O=C(CCC(=O)C1CO1)c1ccncc1 + [H][H] ⇌ O=C(CCC(O)c1ccncc1)C1CO1 | -13.0 | -4.4 |
| O=CCC(O)C(=O)O + CN ⇌ CN=CCC(O)C(=O)O + O | -7.4 | -5.9 |
| O=CCC(O)C(=O)O ⇌ O=CCCO + O=C=O | -5.5 | -16.3 |
| O=CC=CC=C[SiH3] + [H][H] ⇌ OCC=CC=C[SiH3] | -13.9 | -5.5 |
| O=CC=CC=C[SiH3] + Cl ⇌ O=CC=CC(Cl)C[SiH3] | -9.6 | 1.1 |
| CSC1CCN(S)CC1 + ClCl ⇌ CSC1CCN(S)CC1Cl + Cl | -29.4 | -28.6 |
| CSC1CCN(S)CC1 + ClCl ⇌ CSC1CCN(S)C(Cl)C1 + Cl | -28.2 | -27.7 |
| NCC(O)C(=O)OCC(F)(F)F ⇌ NCC(=O)C(=O)OCC(F)(F)F + [H][H] | 23.8 | 14.0 |
| NCC(O)C(=O)OCC(F)(F)F + O ⇌ NCC(O)C(=O)O + OCC(F)(F)F | 0.0 | -0.9 |
| C#CC(C)CCC(=O)O + ClCl ⇌ C#CC(C)CC(Cl)C(=O)O + Cl | -25.5 | -24.9 |
| C#CC(C)CCC(=O)O + [H][H] ⇌ C=CC(C)CCC(=O)O | -39.8 | -31.0 |
| O=c1cc(OC(F)(F)F)[nH]c(=O)[nH]1 + ClCl ⇌ O=c1[nH]c(OC(F)(F)F)c(Cl)c(=O)[nH]1 + Cl | -21.1 | -20.7 |
| O=c1cc(OC(F)(F)F)[nH]c(=O)[nH]1 + O[N+](=O)[O-] ⇌ O=c1[nH]c(OC(F)(F)F)c([N+](=O)[O-])c(=O)[nH]1 + O | -14.8 | -13.6 |
| CC(C)(C)C1CC(Br)C(=O)O1 ⇌ CC(C)(C)C1C=CC(=O)O1 + Br | 10.2 | -0.5 |
| CC(C)(C)C1CC(Br)C(=O)O1 + N ⇌ CC(C)(C)C1CC(N)C(=O)O1 + Br | 1.1 | 1.5 |